Calculated heats of reaction (isolated molecules, 298.15 K, machine-learned potential, ±0.03 eV):

reaction	type	heat of reaction (eV)
C=CC=C(C=NC)S(C)(=O)=O + O = C=CC=C(C=O)S(C)(=O)=O + CN	reverse of the imine formation with methylamine	0.294
C=CC(Br)C(Br)(C=O)S(C)(=O)=O = C=CC=C(C=O)S(C)(=O)=O + BrBr	reverse of the addition of bromine to the C=C bond	0.680
C=CC=C(C=O)S(=O)(=O)CCl + Cl = C=CC=C(C=O)S(C)(=O)=O + ClCl	reverse of the chlorination of a saturated carbon	1.008
CS(=O)(=O)C(C=O)=CC(Br)CBr = C=CC=C(C=O)S(C)(=O)=O + BrBr	reverse of the addition of bromine to the C=C bond	0.985
C=CC=C(C=NC)SC + O = C=CC=C(C=O)SC + CN	reverse of the imine formation with methylamine	0.207
CSC(C=O)=CC(Br)CBr = C=CC=C(C=O)SC + BrBr	reverse of the addition of bromine to the C=C bond	1.049
CSC1(C=O)C=CCCC1 = C=CC=C(C=O)SC + C=C	reverse of the Diels-Alder reaction with ethylene	1.650
C=CC=C(C=O)SCCl + Cl = C=CC=C(C=O)SC + ClCl	reverse of the chlorination of a saturated carbon	1.185
Cc1ccc(C(C=O)=CC(Br)CBr)cc1 = C=CC=C(C=O)c1ccc(C)cc1 + BrBr	reverse of the addition of bromine to the C=C bond	1.074
C=CC(Cl)C(C=O)c1ccc(C)cc1 = C=CC=C(C=O)c1ccc(C)cc1 + Cl	reverse of the addition of hydrogen chloride to the C=C bond	0.187
C=CC=C(C(=O)O)c1ccc(C)cc1 + O = C=CC=C(C=O)c1ccc(C)cc1 + OO	reverse of the oxidation of the C(=O)-H group with hydrogen peroxide	3.671
Cc1ccc(C(C=O)=CCCBr)cc1 = C=CC=C(C=O)c1ccc(C)cc1 + Br	reverse of the addition of hydrogen bromide to the C=C bond	0.527
C=CC=C(C(=O)O)c1ccc(Cl)cc1 + O = C=CC=C(C=O)c1ccc(Cl)cc1 + OO	reverse of the oxidation of the C(=O)-H group with hydrogen peroxide	3.671
C=CC1CC=CCC1(C=O)c1ccc(Cl)cc1 = C=CC=C(C=O)c1ccc(Cl)cc1 + C=CC=C	reverse of the Diels-Alder reaction with 1,3-butadiene	1.297
O=CC1(c2ccc(Cl)cc2)C=CCCC1 = C=CC=C(C=O)c1ccc(Cl)cc1 + C=C	reverse of the Diels-Alder reaction with ethylene	1.516
C=CC=C(C=NC)c1ccc(Cl)cc1 + O = C=CC=C(C=O)c1ccc(Cl)cc1 + CN	reverse of the imine formation with methylamine	0.220
C=CC=C(C=NC)c1ccc(F)cc1 + O = C=CC=C(C=O)c1ccc(F)cc1 + CN	reverse of the imine formation with methylamine	0.215
C=CC=C(c1ccc(F)cc1)C(O)OC = C=CC=C(C=O)c1ccc(F)cc1 + CO	reverse of the addition of methanol to the carbonyl group	0.290
C=CC=C(C=O)c1ccc(F)cc1Cl + Cl = C=CC=C(C=O)c1ccc(F)cc1 + ClCl	reverse of the chlorination of the aromatic ring	1.208
C=CC=CC=O + Cc1ccc(F)cc1 = C=CC=C(C=O)c1ccc(F)cc1 + C	reverse of the exchange of groups with methane	-0.250
CC(O)C=C(C=O)c1ccc(N)cc1 = C=CC=C(C=O)c1ccc(N)cc1 + O	reverse of the addition of water to the C=C bond	0.313
C=CC(Br)C(C=O)c1ccc(N)cc1 = C=CC=C(C=O)c1ccc(N)cc1 + Br	reverse of the addition of hydrogen bromide to the C=C bond	0.293
C=CC=C(C=O)c1ccc(N)cc1Cl + Cl = C=CC=C(C=O)c1ccc(N)cc1 + ClCl	reverse of the chlorination of the aromatic ring	1.126
Nc1ccc(C(C=O)=CC2CC=CCC2)cc1 = C=CC=C(C=O)c1ccc(N)cc1 + C=CC=C	reverse of the Diels-Alder reaction with 1,3-butadiene	1.552